Conformers, calculated (gas phase, atoms numbered as in the SMILES, hydrogens last, from a machine-learned potential, ±0.4 kJ/mol)

**CC#CC(=O)CCC(=O)Br**

conformer: shape | energy above the lowest (kJ/mol)
1: C3-C4-C6-C7 -175°; C4-C6-C7-C8 70°; C6-C7-C8-O9 8° | 0.00
2: C3-C4-C6-C7 -175°; C4-C6-C7-C8 70°; C6-C7-C8-O9 9° | 0.01
3: C3-C4-C6-C7 180°; C4-C6-C7-C8 180°; C6-C7-C8-O9 -1° | 1.97

17
CC#CC(=O)CCC(=O)Br conformer 1, 0.00 kJ/mol
C 0.4820 -1.5511 3.6082
C 0.5322 -0.8793 2.3170
C 0.6006 -0.3289 1.2435
C 0.6327 0.3275 -0.0478
O 1.6713 0.5838 -0.6172
C -0.7162 0.6910 -0.6293
C -0.5913 1.2508 -2.0321
C -0.1787 0.1901 -3.0140
O -0.0889 -0.9722 -2.8230
Br 0.1740 0.9394 -4.7926
H 1.4045 -1.3871 4.1606
H -0.3520 -1.1824 4.2012
H 0.3534 -2.6223 3.4653
H -1.3521 -0.1944 -0.6053
H -1.1756 1.4254 0.0355
H 0.1431 2.0522 -2.0830
H -1.5390 1.6575 -2.3873

17
CC#CC(=O)CCC(=O)Br conformer 2, 0.01 kJ/mol
C 1.8856 -2.4824 -2.4395
C 1.0556 -1.5120 -1.7388
C 0.3459 -0.7113 -1.1773
C -0.4729 0.2486 -0.4649
O -1.6007 0.5222 -0.8140
C 0.1807 0.9011 0.7340
C -0.7864 1.7966 1.4823
C -1.8452 0.9952 2.1872
O -1.8895 -0.1775 2.3220
Br -3.2283 2.1424 2.9756
H 2.4228 -1.9966 -3.2519
H 1.2701 -3.2740 -2.8611
H 2.6127 -2.9267 -1.7636
H 0.5809 0.1163 1.3766
H 1.0354 1.4768 0.3731
H -0.2781 2.3875 2.2453
H -1.2887 2.4940 0.8150

17
CC#CC(=O)CCC(=O)Br conformer 3, 1.97 kJ/mol
C 1.8589 2.1767 2.8564
C 1.4133 1.5398 1.6245
C 1.0656 1.0295 0.5856
C 0.6091 0.3868 -0.6314
O 1.1257 0.6017 -1.7072
C -0.5511 -0.5654 -0.4605
C -0.9633 -1.1890 -1.7795
C -2.1115 -2.1387 -1.6060
O -2.6681 -2.4284 -0.6041
Br -2.6668 -2.9343 -3.3134
H 2.9406 2.1057 2.9476
H 1.4033 1.7053 3.7241
H 1.5862 3.2301 2.8516
H -1.3777 -0.0196 -0.0022
H -0.2648 -1.3268 0.2674
H -1.2566 -0.4361 -2.5109
H -0.1427 -1.7373 -2.2421

**CC#CC(=O)CCC(=O)C(N)=O**

1: C3-C4-C6-C7 175°; C4-C6-C7-C8 -68°; C6-C7-C8-O9 -11°; C7-C8-C10-N11 -178°; C8-C10-N11-H20 179° | 0.00
2: C3-C4-C6-C7 -177°; C4-C6-C7-C8 68°; C6-C7-C8-O9 11°; C7-C8-C10-N11 178°; C8-C10-N11-H20 -1° | 0.00
3: C3-C4-C6-C7 -178°; C4-C6-C7-C8 -66°; C6-C7-C8-O9 -23°; C7-C8-C10-N11 -175°; C8-C10-N11-H20 1° | 0.13
4: C3-C4-C6-C7 -168°; C4-C6-C7-C8 -44°; C6-C7-C8-O9 141°; C7-C8-C10-N11 172°; C8-C10-N11-H20 1° | 3.54
5: C3-C4-C6-C7 -180°; C4-C6-C7-C8 -180°; C6-C7-C8-O9 0°; C7-C8-C10-N11 179°; C8-C10-N11-H20 0° | 4.96

**CC#CC(=O)CCC(=O)C1CCC1**

1: C3-C4-C6-C7 177°; C4-C6-C7-C8 -68°; C6-C7-C8-O9 -22°; C7-C8-C10-C11 -78° | 0.00
2: C3-C4-C6-C7 -175°; C4-C6-C7-C8 68°; C6-C7-C8-O9 20°; C7-C8-C10-C11 76° | 0.01
3: C3-C4-C6-C7 -178°; C4-C6-C7-C8 68°; C6-C7-C8-O9 23°; C7-C8-C10-C11 180° | 0.02
4: C3-C4-C6-C7 -180°; C4-C6-C7-C8 -67°; C6-C7-C8-O9 -32°; C7-C8-C10-C11 167° | 2.51
5: C3-C4-C6-C7 -180°; C4-C6-C7-C8 -180°; C6-C7-C8-O9 0°; C7-C8-C10-C11 -129° | 7.14

**CC#CC(=O)CCC(=O)N(C)C**

1: C3-C4-C6-C7 -168°; C4-C6-C7-C8 70°; C6-C7-C8-O9 11°; C7-C8-N10-C11 6° | 0.00
2: C3-C4-C6-C7 179°; C4-C6-C7-C8 -68°; C6-C7-C8-O9 -42°; C7-C8-N10-C11 -175° | 0.20
3: C3-C4-C6-C7 -179°; C4-C6-C7-C8 180°; C6-C7-C8-O9 0°; C7-C8-N10-C11 175° | 1.75
4: C3-C4-C6-C7 -26°; C4-C6-C7-C8 -61°; C6-C7-C8-O9 -1°; C7-C8-N10-C11 176° | 8.31
5: C3-C4-C6-C7 -26°; C4-C6-C7-C8 -61°; C6-C7-C8-O9 -1°; C7-C8-N10-C11 9° | 8.31

**CC#CC(=O)CCC(=O)O**

1: C3-C4-C6-C7 176°; C4-C6-C7-C8 -68°; C6-C7-C8-O9 -18°; C7-C8-O10-H18 179° | 0.00
2: C3-C4-C6-C7 -176°; C4-C6-C7-C8 68°; C6-C7-C8-O9 18°; C7-C8-O10-H18 -179° | 0.00
3: C3-C4-C6-C7 180°; C4-C6-C7-C8 -180°; C6-C7-C8-O9 -1°; C7-C8-O10-H18 -180° | 2.48

18
CC#CC(=O)CCC(=O)O conformer 1, 0.00 kJ/mol
C -2.5038 3.0299 -1.3875
C -1.6164 1.9063 -1.1178
C -0.9012 0.9536 -0.9164
C -0.0244 -0.1714 -0.6523
O -0.1228 -1.2154 -1.2609
C 1.0254 0.0484 0.4127
C 1.8272 -1.2092 0.6729
C 0.9834 -2.2715 1.3224
O -0.0605 -2.0811 1.8890
O 1.5549 -3.4871 1.2347
H -2.2257 3.8984 -0.7951
H -2.4609 3.2985 -2.4411
H -3.5306 2.7605 -1.1475
H 1.6691 0.8653 0.0809
H 0.5217 0.3894 1.3177
H 2.6596 -1.0017 1.3468
H 2.2449 -1.6148 -0.2456
H 0.9601 -4.0982 1.6870

18
CC#CC(=O)CCC(=O)O conformer 2, 0.00 kJ/mol
C 1.2816 2.0877 3.3627
C 0.9671 1.1685 2.2772
C 0.7005 0.3886 1.3935
C 0.3717 -0.5112 0.3042
O 0.2139 -1.7004 0.4796
C 0.2562 0.1293 -1.0601
C -0.1901 -0.8651 -2.1105
C -1.6130 -1.2975 -1.8864
O -2.4184 -0.7166 -1.2074
O -1.9106 -2.4141 -2.5766
H 2.2598 2.5379 3.2060
H 1.2889 1.5667 4.3173
H 0.5429 2.8855 3.4079
H 1.2301 0.5552 -1.3095
H -0.4429 0.9626 -0.9826
H 0.4419 -1.7501 -2.1182
H -0.1413 -0.4202 -3.1055
H -2.8383 -2.6066 -2.3916

18
CC#CC(=O)CCC(=O)O conformer 3, 2.48 kJ/mol
C 0.5940 2.2707 -3.5953
C 0.5013 1.2231 -2.5874
C 0.4284 0.3349 -1.7716
C 0.3202 -0.7024 -0.7614
O 0.5612 -1.8648 -1.0117
C -0.1112 -0.2310 0.6048
C -0.2082 -1.3692 1.5973
C -0.6443 -0.8930 2.9522
O -0.8873 0.2458 3.2569
O -0.7403 -1.9141 3.8273
H 1.4956 2.1454 -4.1910
H -0.2644 2.2230 -4.2628
H 0.6155 3.2542 -3.1314
H -1.0659 0.2883 0.5023
H 0.5934 0.5310 0.9425
H -0.9101 -2.1314 1.2596
H 0.7468 -1.8832 1.7051
H -1.0246 -1.5273 4.6646

**CC#CC(=O)CCC(=O)Oc1ccccc1**

1: C3-C4-C6-C7 180°; C4-C6-C7-C8 65°; C6-C7-C8-O9 27°; C7-C8-O10-C11 176°; C8-O10-C11-C12 118° | 0.00
2: C3-C4-C6-C7 -180°; C4-C6-C7-C8 65°; C6-C7-C8-O9 27°; C7-C8-O10-C11 177°; C8-O10-C11-C12 -66° | 0.03
3: C3-C4-C6-C7 -180°; C4-C6-C7-C8 -64°; C6-C7-C8-O9 -29°; C7-C8-O10-C11 -177°; C8-O10-C11-C12 62° | 0.08
4: C3-C4-C6-C7 -180°; C4-C6-C7-C8 65°; C6-C7-C8-O9 25°; C7-C8-O10-C11 178°; C8-O10-C11-C12 114° | 0.09
5: C3-C4-C6-C7 -177°; C4-C6-C7-C8 68°; C6-C7-C8-O9 21°; C7-C8-O10-C11 -179°; C8-O10-C11-C12 -115° | 1.85